Conformers, calculated (gas phase, atoms numbered as in the SMILES, hydrogens last, ±0.1 kcal/mol)

**NCc1cc(F)on1**

| conformer | shape | relative energy (kcal/mol) |
| --- | --- | --- |
| 1 | H9-N1-C2-C3 69°; N1-C2-C3-C4 48° | 0.00 |
| 2 | H9-N1-C2-C3 -60°; N1-C2-C3-C4 68° | 0.51 |

**Cc1ccc([C@@H](Br)CCC#N)cc1**

| conformer | shape | relative energy (kcal/mol) |
| --- | --- | --- |
| 1 | C4-C5-C6-Br7 124°; C5-C6-C8-C9 57°; C6-C8-C9-C10 57° | 0.00 |
| 2 | C4-C5-C6-Br7 111°; C5-C6-C8-C9 175°; C6-C8-C9-C10 -59° | 0.32 |
| 3 | C4-C5-C6-Br7 -66°; C5-C6-C8-C9 175°; C6-C8-C9-C10 -176° | 1.07 |
| 4 | C4-C5-C6-Br7 116°; C5-C6-C8-C9 60°; C6-C8-C9-C10 179° | 1.13 |
| 5 | C4-C5-C6-Br7 145°; C5-C6-C8-C9 -60°; C6-C8-C9-C10 180° | 1.68 |